Isomers of C5H10FNO (calculated, isolated molecules, 298.15 K, ±0.18 kcal/mol)

| isomer | ΔH relative to the lowest isomer listed (kcal/mol) |
| --- | --- |
| NC[C@@H](O)/C=C/CF | 0.0 |
| NC[C@@H](O)/C=C\CF | 2.3 |